A distorted molecule, computed positions (bohr) and forces (hartree/bohr, ±0.00018). Atoms in the order of the SMILES, hydrogens last

# C#CC[C@H]1COC(=O)[C@H]1S

Energy above the relaxed shape: 0.0331 hartree

atom	x (bohr)	y (bohr)	z (bohr)	Fx (hartree/bohr)	Fy (hartree/bohr)	Fz (hartree/bohr)
C1	-4.126	4.584	-1.603	-0.1505	0.3166	-0.0143
C2	-3.246	2.705	-1.524	0.1230	-0.2597	0.0117
C3	-1.991	0.251	-1.380	-0.0002	-0.0003	-0.0002
C4	0.811	0.544	-0.715	-0.0008	-0.0011	-0.0003
C5	1.160	1.678	1.916	-0.0001	0.0003	0.0002
O6	0.977	-0.423	3.641	0.0000	0.0001	0.0002
C7	1.516	-2.597	2.425	0.0000	0.0000	-0.0005
O8	1.484	-4.621	3.427	-0.0001	0.0000	0.0001
C9	2.159	-1.986	-0.315	-0.0001	0.0006	0.0001
S10	1.400	-4.536	-2.446	0.0001	-0.0002	0.0000
H11	-5.098	6.563	-1.703	0.0276	-0.0559	0.0029
H12	-2.929	-0.927	0.033	0.0003	-0.0001	-0.0002
H13	-2.181	-0.733	-3.177	0.0002	-0.0002	0.0004
H14	1.741	1.699	-2.141	0.0001	0.0001	0.0000
H15	3.015	2.544	2.143	-0.0001	0.0000	-0.0001
H16	-0.304	3.024	2.421	0.0002	-0.0002	0.0000
H17	4.196	-1.651	-0.359	0.0002	0.0000	0.0001
H18	1.504	-6.304	-0.636	0.0000	0.0001	-0.0001

Bond to hydrogen, length, relaxed length, force on H away from its neighbour:
C1–H11 2.207 2.007 -0.0624
C3–H12 2.065 2.065 -0.0002
C3–H13 2.058 2.058 -0.0003
C4–H14 2.057 2.057 0.0001
C5–H15 2.060 2.060 -0.0001
C5–H16 2.052 2.052 -0.0003
C9–H17 2.065 2.065 0.0002
S10–H18 2.532 2.532 -0.0001